Computed enthalpies of isomers (gas phase, 298.15 K)

C14H12N2S (±0.7 kcal/mol):

| isomer | ΔH relative to the lowest isomer listed (kcal/mol) |
| --- | --- |
| CSc1nc2ccc(-c3ccccc3)cc2[nH]1 | 0.0 |
| Nc1ccc(-c2ccc(-c3cccs3)[nH]2)cc1 | 10.6 |
| Cc1ccc(-c2cc(-c3cccs3)n[nH]2)cc1 | 18.7 |
| N#Cc1ccc(CSCc2ccncc2)cc1 | 19.8 |
| C/N=C(\Cc1cccs1)c1ccc(C#N)cc1 | 32.5 |

C7H10O2Si (±0.2 kcal/mol):

| isomer | ΔH relative to the lowest isomer listed (kcal/mol) |
| --- | --- |
| [SiH3]CO/C=C/c1ccco1 | 0.0 |
| [SiH3]CO/C=C\c1ccco1 | 0.8 |

C14H18O (±0.2 kcal/mol):

| isomer | ΔH relative to the lowest isomer listed (kcal/mol) |
| --- | --- |
| CC[C@H]1CCC(=O)[C@@H](c2ccccc2)C1 | 0.0 |
| CC[C@H]1CCC(=O)[C@H](c2ccccc2)C1 | 1.4 |

C7H11NO4 (±0.5 kcal/mol):

| isomer | ΔH relative to the lowest isomer listed (kcal/mol) |
| --- | --- |
| CC(=O)N/C=C(\O)CCC(=O)O | 0.0 |
| CC(=O)N/C=C\[C@H](O)CC(=O)O | 3.9 |
| COC(=O)/C=C(\O)CNC(C)=O | 6.7 |
| NC/C=C/C(=O)OCCC(=O)O | 15.5 |
| CC(=O)NCOC(=O)/C=C/CO | 18.4 |
| CC(=O)O/C=C/C(=O)OCCN | 22.8 |
| CN(C)COC(=O)/C=C/C(=O)O | 23.7 |
| CC#CCC(OC)(OC)[N+](=O)[O-] | 135.2 |

C10H15ClN4O2S3 (±0.3 kcal/mol):

| isomer | ΔH relative to the lowest isomer listed (kcal/mol) |
| --- | --- |
| NNc1cccc(S(=O)(=O)N[C@]2(Cl)CSC[C@H]2S)c1N | 0.0 |
| NNc1cccc(S(=O)(=O)N[C@]2(Cl)CSC[C@@H]2S)c1N | 0.6 |

C14H26OSi (±0.3 kcal/mol):

| isomer | ΔH relative to the lowest isomer listed (kcal/mol) |
| --- | --- |
| C=C[C@H]1C[C@H]2C[C@H]([Si](C)(C)C)[C@H]2CC[C@@H]1O | 0.0 |
| C=C[C@H]1C[C@H]2C[C@H]([Si](C)(C)C)[C@H]2CC[C@H]1O | 0.7 |
| C=C[C@H]1C[C@H]2C[C@H]([Si](C)(C)C)[C@@H]2CC[C@@H]1O | 3.2 |
| C=C[C@H]1C[C@H]2C[C@H]([Si](C)(C)C)[C@@H]2CC[C@H]1O | 4.3 |

C14H19ClF6O2 (±0.3 kcal/mol):

| isomer | ΔH relative to the lowest isomer listed (kcal/mol) |
| --- | --- |
| CCO[C@]12CCCC[C@]1(C(F)(F)F)[C@@H](OC(F)(F)F)C[C@@H](Cl)C2 | 0.0 |
| CCO[C@]12CCCC[C@]1(C(F)(F)F)[C@H](OC(F)(F)F)C[C@@H](Cl)C2 | 2.2 |
| CCO[C@]12CCCC[C@]1(C(F)(F)F)[C@@H](OC(F)(F)F)C[C@H](Cl)C2 | 2.5 |
| CCO[C@]12CCCC[C@]1(C(F)(F)F)[C@H](OC(F)(F)F)C[C@H](Cl)C2 | 4.8 |

C7H9NO3 (±0.2 kcal/mol):

| isomer | ΔH relative to the lowest isomer listed (kcal/mol) |
| --- | --- |
| COC(=O)/N=C/C=C/[C@H]1CO1 | 0.0 |
| COC(=O)/N=C\C=C\[C@H]1CO1 | 1.8 |
| COC(=O)/N=C/C=C\[C@H]1CO1 | 2.1 |
| COC(=O)/N=C\C=C/[C@H]1CO1 | 4.2 |